## Proton affinities (computed, gas phase, 298.15 K, ±0.02 eV)

### CCc1nc2ccc(C)cc2[nH]1

ion formed: atom | proton affinity (eV)
CCc1[nH]c2cc(C)ccc2[nH+]1: N | 10.222

### C#CCSCCc1ccccc1

C#CC[SH+]CCc1ccccc1: S | 8.830

### CCC1CC(S(=O)(=O)Nc2cccs2)C(CSc2ccccc2)S1

CCC1CC(S(=O)(=O)Nc2cccs2)C(C[SH+]c2ccccc2)S1: S | 9.011
CCC1CC(S(=O)(=O)Nc2cccs2)C(CSc2ccccc2)[SH+]1: S | 9.004
CCC1CC(S(=O)(=[OH+])Nc2cccs2)C(CSc2ccccc2)S1: O | 8.628